Conformers (calculated, gas phase, atoms numbered as in the SMILES, hydrogens last, machine-learned potential, ±0.004 eV)

CC(=O)Nc1cc(O[C@H]2c3c(Cl)ncnc3CO[C@@H]2CN)ccn1:

conformer	shape	relative energy (eV)
1	C1-C2-N4-C5 -176°; C2-N4-C5-C6 -4°; C6-C7-O8-C9 -11°; C7-O8-C9-C10 -49°; O18-C19-C20-N21 66°	0.000
2	C1-C2-N4-C5 -178°; C2-N4-C5-C6 -2°; C6-C7-O8-C9 179°; C7-O8-C9-C10 158°; O18-C19-C20-N21 163°	0.043
3	C1-C2-N4-C5 1°; C2-N4-C5-C6 -34°; C6-C7-O8-C9 13°; C7-O8-C9-C10 134°; O18-C19-C20-N21 -62°	0.076
4	C1-C2-N4-C5 1°; C2-N4-C5-C6 -179°; C6-C7-O8-C9 15°; C7-O8-C9-C10 133°; O18-C19-C20-N21 -61°	0.080
5	C1-C2-N4-C5 178°; C2-N4-C5-C6 10°; C6-C7-O8-C9 -37°; C7-O8-C9-C10 -33°; O18-C19-C20-N21 57°	0.112

CC(=O)NCSCc1ccc(C(F)(F)F)cc1:

conformer	shape	relative energy (eV)
1	C1-C2-N4-C5 -176°; C2-N4-C5-S6 104°; N4-C5-S6-C7 -65°; C5-S6-C7-C8 80°; S6-C7-C8-C9 -138°	0.000
2	C1-C2-N4-C5 -177°; C2-N4-C5-S6 104°; N4-C5-S6-C7 -79°; C5-S6-C7-C8 -76°; S6-C7-C8-C9 -73°	0.003
3	C1-C2-N4-C5 179°; C2-N4-C5-S6 -109°; N4-C5-S6-C7 77°; C5-S6-C7-C8 76°; S6-C7-C8-C9 -105°	0.005
4	C1-C2-N4-C5 174°; C2-N4-C5-S6 -83°; N4-C5-S6-C7 -82°; C5-S6-C7-C8 59°; S6-C7-C8-C9 -112°	0.058
5	C1-C2-N4-C5 170°; C2-N4-C5-S6 -82°; N4-C5-S6-C7 -82°; C5-S6-C7-C8 58°; S6-C7-C8-C9 65°	0.059

FC(F)(F)OCO/C=C\c1ccco1:

conformer	shape	relative energy (eV)
1	F1-C2-O5-C6 -178°; C2-O5-C6-O7 -81°; O5-C6-O7-C8 -69°; C6-O7-C8-C9 168°; C8-C9-C10-C11 0°	0.000
2	F1-C2-O5-C6 62°; C2-O5-C6-O7 -81°; O5-C6-O7-C8 -71°; C6-O7-C8-C9 165°; C8-C9-C10-C11 -1°	0.000
3	F1-C2-O5-C6 -61°; C2-O5-C6-O7 135°; O5-C6-O7-C8 -75°; C6-O7-C8-C9 177°; C8-C9-C10-C11 0°	0.047
4	F1-C2-O5-C6 -63°; C2-O5-C6-O7 79°; O5-C6-O7-C8 68°; C6-O7-C8-C9 -169°; C8-C9-C10-C11 178°	0.079

NC/C=C/C(=O)CBr:

conformer	shape	relative energy (eV)
1	H9-N1-C2-C3 -173°; N1-C2-C3-C4 4°; C3-C4-C5-O6 -1°; C4-C5-C7-Br8 -64°	0.000
2	H9-N1-C2-C3 -60°; N1-C2-C3-C4 -1°; C3-C4-C5-O6 -2°; C4-C5-C7-Br8 -61°	0.007
3	H9-N1-C2-C3 59°; N1-C2-C3-C4 0°; C3-C4-C5-O6 178°; C4-C5-C7-Br8 -75°	0.017
4	H9-N1-C2-C3 -70°; N1-C2-C3-C4 -3°; C3-C4-C5-O6 179°; C4-C5-C7-Br8 -75°	0.025
5	H9-N1-C2-C3 -64°; N1-C2-C3-C4 -117°; C3-C4-C5-O6 1°; C4-C5-C7-Br8 64°	0.029

CC[C@H](O)[C@H]1SCCCC[C@H]1Nc1nccc(O)n1:

conformer	shape	relative energy (eV)
1	C1-C2-C3-O4 -56°; C2-C3-O4-H26 -172°; C2-C3-C5-S6 -175°; C10-C11-N12-C13 -81°; C11-N12-C13-N14 -10°	0.000
2	C1-C2-C3-O4 64°; C2-C3-O4-H26 -172°; C2-C3-C5-S6 -176°; C10-C11-N12-C13 -77°; C11-N12-C13-N14 -12°	0.002
3	C1-C2-C3-O4 66°; C2-C3-O4-H26 -176°; C2-C3-C5-S6 -175°; C10-C11-N12-C13 -79°; C11-N12-C13-N14 169°	0.050
4	C1-C2-C3-O4 -58°; C2-C3-O4-H26 -52°; C2-C3-C5-S6 80°; C10-C11-N12-C13 -79°; C11-N12-C13-N14 8°; hydrogen bond N12-H···O4 2.22 Å	0.112
5	C1-C2-C3-O4 -174°; C2-C3-O4-H26 48°; C2-C3-C5-S6 72°; C10-C11-N12-C13 -81°; C11-N12-C13-N14 5°; hydrogen bond N12-H···O4 2.07 Å	0.128

CC[C@H](O)[C@H]1SCCCC[C@@H]1Nc1nccc(O)n1:

conformer	shape	relative energy (eV)
1	C1-C2-C3-O4 -69°; C2-C3-O4-H26 157°; C2-C3-C5-S6 59°; C10-C11-N12-C13 130°; C11-N12-C13-N14 14°; hydrogen bond O4-H···N14 1.95 Å	0.000
2	C1-C2-C3-O4 -63°; C2-C3-O4-H26 -66°; C2-C3-C5-S6 58°; C10-C11-N12-C13 -70°; C11-N12-C13-N14 10°	0.161
3	C1-C2-C3-O4 -64°; C2-C3-O4-H26 -68°; C2-C3-C5-S6 63°; C10-C11-N12-C13 78°; C11-N12-C13-N14 12°	0.198
4	C1-C2-C3-O4 68°; C2-C3-O4-H26 -77°; C2-C3-C5-S6 87°; C10-C11-N12-C13 -61°; C11-N12-C13-N14 -1°	0.209
5	C1-C2-C3-O4 -66°; C2-C3-O4-H26 -71°; C2-C3-C5-S6 -74°; C10-C11-N12-C13 75°; C11-N12-C13-N14 -160°	0.231